## Calculated reaction enthalpies from bond strengths (isolated molecules, 298.15 K, bond dissociation enthalpies in kcal/mol, from a machine-learned potential, ±0.7 kcal/mol)

O=C(O)c1ccc2c(-c3ccccc3)c[nH]c2c1 + chloromethane (CCl) → Cc1ccc2c(-c3ccccc3)c[nH]c2c1 + O=C(O)Cl: ΔH 4.6 kcal/mol
  broken: C-C in O=C(O)c1ccc2c(-c3ccccc3)c[nH]c2c1 108.4, C-Cl in chloromethane (CCl) 83.6
  formed: C-C in Cc1ccc2c(-c3ccccc3)c[nH]c2c1 103.3, C-Cl in O=C(O)Cl 84.1